# Conformers of C=CO[C@@H](/C=C/c1ccc(Cl)cc1)[S@](C)=O (computed, isolated molecules, atoms numbered as in the SMILES, hydrogens last, ±0.1 kcal/mol)

conformer: shape, ΔE (kcal/mol)
- 1: C1-C2-O3-C4 -10°; C2-O3-C4-C5 88°; O3-C4-C5-C6 0°; C5-C6-C7-C8 -15°; O3-C4-S14-C15 -62°, 0.00
- 2: C1-C2-O3-C4 -3°; C2-O3-C4-C5 78°; O3-C4-C5-C6 -169°; C5-C6-C7-C8 -17°; O3-C4-S14-C15 -68°, 0.28
- 3: C1-C2-O3-C4 171°; C2-O3-C4-C5 162°; O3-C4-C5-C6 -3°; C5-C6-C7-C8 168°; O3-C4-S14-C15 -63°, 0.53
- 4: C1-C2-O3-C4 172°; C2-O3-C4-C5 164°; O3-C4-C5-C6 -165°; C5-C6-C7-C8 164°; O3-C4-S14-C15 -69°, 1.07
- 5: C1-C2-O3-C4 -172°; C2-O3-C4-C5 86°; O3-C4-C5-C6 0°; C5-C6-C7-C8 166°; O3-C4-S14-C15 -62°, 1.10